**Bonds broken and formed, computed (gas phase, 298.15 K, bond dissociation enthalpies in kJ/mol, ±2 kJ/mol)**

CNC(=O)CNC(C)=O + ammonia, N -> CNC(N)=O + N-methylacetamide, CNC(C)=O: ΔH 2 kJ/mol
  broken: C-C in CNC(=O)CNC(C)=O 349, N-H in ammonia, N 449
  formed: C-N in CNC(N)=O 404, C-H in N-methylacetamide, CNC(C)=O 392